Relaxed molecules: calculated positions (Å); atoms in no particular order

atom x y z
H1 -1.033 -1.505 -1.496
C2 1.305 1.173 0.140
C3 2.171 1.784 -0.902
H4 1.674 2.426 -1.617
O5 -2.098 -2.164 0.081
F6 0.716 2.160 0.893
C7 3.481 1.561 -0.944
H8 4.103 2.012 -1.701
H9 1.842 0.517 0.820
O10 0.271 0.466 -0.502
C11 -0.324 -0.513 0.235
H12 -2.145 -0.306 -0.835
H13 3.963 0.918 -0.220
H14 -3.433 -2.602 1.529
H15 -2.388 -1.218 1.909
H16 -3.714 -1.041 0.726
O17 0.019 -0.834 1.334
C18 -2.951 -1.719 1.122
C19 -1.457 -1.118 -0.570

Bonds of each atom but hydrogen, with their lengths:
C2: C3 1.486, F6 1.374, H9 1.087, O10 1.408
C3: C2 1.486, H4 1.082, C7 1.330
O5: C18 1.418, C19 1.389
F6: C2 1.374
C7: C3 1.330, H8 1.079, H13 1.082
O10: C2 1.408, C11 1.362
C11: O10 1.362, O17 1.195, C19 1.516
O17: C11 1.195
C18: O5 1.418, H14 1.085, H15 1.090, H16 1.095
C19: H1 1.090, O5 1.389, C11 1.516, H12 1.097

Double bonds: C3=C7, C11=O17

SMILES: C=C[C@@H](F)OC(=O)COC

Atoms in the order of the SMILES: C7, C3, C2, F6, O10, C11, O17, C19, O5, C18

atom x y z
C1 -1.006 0.774 -0.493
H2 1.312 -0.692 -0.695
B3 -0.123 1.649 0.360
O4 1.870 -0.939 2.804
C5 1.909 -0.947 0.178
C6 -1.715 0.075 -1.190
H7 1.793 1.519 1.497
H8 -3.506 -0.956 -1.491
H9 -0.125 2.824 0.175
C10 -2.570 -0.769 -2.013
S11 0.943 -0.693 1.672
H12 0.340 1.417 2.457
H13 2.808 -0.336 0.242
H14 -2.095 -1.728 -2.205
C15 0.785 1.092 1.509
H16 2.177 -1.999 0.157
H17 -2.796 -0.288 -2.961

Bonds of each atom but hydrogen, with their lengths:
C1: B3 1.508, C6 1.215
B3: C1 1.508, H9 1.189, C15 1.567
O4: S11 1.484
C5: H2 1.088, S11 1.797, H13 1.089, H16 1.086
C6: C1 1.215, C10 1.456
C10: C6 1.456, H8 1.088, H14 1.087, H17 1.087
S11: O4 1.484, C5 1.797, C15 1.799
C15: B3 1.567, H7 1.095, S11 1.799, H12 1.097

Double bond: O4=S11
Triple bond: C1#C6

SMILES: CC#CBC[S@@](C)=O

Atoms in the order of the SMILES: C10, C6, C1, B3, C15, S11, C5, O4

atom x y z
C1 0.428 -1.922 0.041
H2 1.092 -2.487 0.682
H3 -1.878 0.394 0.634
H4 0.360 0.782 3.450
H5 -1.531 -0.490 -0.839
C6 -1.089 0.154 -0.081
C7 0.271 0.947 2.380
H8 0.735 2.017 -2.173
N9 0.489 1.171 -1.675
H10 -0.730 1.324 2.163
H11 0.188 -1.350 -2.075
N12 0.610 -0.289 1.700
O13 -0.584 -2.693 -0.614
H14 1.174 -2.882 -1.788
H15 -1.419 1.887 -1.284
H16 -0.308 2.161 0.049
H17 1.320 0.884 -1.175
C18 0.472 -2.152 -1.406
H19 0.995 1.717 2.110
C20 0.000 -0.620 0.630
C21 -0.593 1.445 -0.728

Bonds of each atom but hydrogen, with their lengths:
C1: H2 1.082, O13 1.431, C18 1.466, C20 1.492
C6: H3 1.091, H5 1.088, C20 1.513, C21 1.527
C7: H4 1.086, H10 1.091, N12 1.451, H19 1.091
N9: H8 1.012, H17 1.011, C21 1.464
N12: C7 1.451, C20 1.275
O13: C1 1.431, C18 1.427
C18: C1 1.466, H11 1.082, O13 1.427, H14 1.082
C20: C1 1.492, C6 1.513, N12 1.275
C21: C6 1.527, N9 1.464, H15 1.089, H16 1.094

Double bond: N12=C20

SMILES: C/N=C(\CCN)[C@@H]1CO1

Atoms in the order of the SMILES: C7, N12, C20, C6, C21, N9, C1, C18, O13